Computed conformers (isolated molecules, atoms numbered as in the SMILES, hydrogens last, from a machine-learned potential, ±0.1 kcal/mol):

CCC(=O)C[C@H](O)SC

conformer: shape, ΔE (kcal/mol)
1: C1-C2-C3-O4 -1°; C2-C3-C5-C6 126°; C3-C5-C6-O7 62°; C5-C6-O7-H18 -42°; C5-C6-S8-C9 -180°; hydrogen bond O7-H···O4 1.96 Å, 0.00
2: C1-C2-C3-O4 -3°; C2-C3-C5-C6 129°; C3-C5-C6-O7 61°; C5-C6-O7-H18 -43°; C5-C6-S8-C9 -178°; hydrogen bond O7-H···O4 1.95 Å, 0.01
3: C1-C2-C3-O4 101°; C2-C3-C5-C6 144°; C3-C5-C6-O7 59°; C5-C6-O7-H18 -47°; C5-C6-S8-C9 -178°; hydrogen bond O7-H···O4 1.94 Å, 0.85
4: C1-C2-C3-O4 1°; C2-C3-C5-C6 -176°; C3-C5-C6-O7 -62°; C5-C6-O7-H18 66°; C5-C6-S8-C9 -175°; hydrogen bond O7-H···O4 2.10 Å, 0.94
5: C1-C2-C3-O4 -118°; C2-C3-C5-C6 146°; C3-C5-C6-O7 59°; C5-C6-O7-H18 -48°; C5-C6-S8-C9 -177°; hydrogen bond O7-H···O4 1.93 Å, 1.41

CCC(=O)C[C@H](O)c1ccc(C(F)(F)F)cc1

1: C1-C2-C3-O4 4°; C2-C3-C5-C6 -169°; C3-C5-C6-O7 -62°; C5-C6-O7-H26 61°; C5-C6-C8-C9 103°; hydrogen bond O7-H···O4 2.03 Å, 0.00
2: C1-C2-C3-O4 -1°; C2-C3-C5-C6 120°; C3-C5-C6-O7 65°; C5-C6-O7-H26 -36°; C5-C6-C8-C9 107°; hydrogen bond O7-H···O4 1.95 Å, 0.66
3: C1-C2-C3-O4 -4°; C2-C3-C5-C6 140°; C3-C5-C6-O7 63°; C5-C6-O7-H26 -44°; C5-C6-C8-C9 106°; hydrogen bond O7-H···O4 1.94 Å, 0.95
4: C1-C2-C3-O4 -90°; C2-C3-C5-C6 -167°; C3-C5-C6-O7 -62°; C5-C6-O7-H26 61°; C5-C6-C8-C9 -77°; hydrogen bond O7-H···O4 2.04 Å, 0.97
5: C1-C2-C3-O4 2°; C2-C3-C5-C6 -125°; C3-C5-C6-O7 -176°; C5-C6-O7-H26 179°; C5-C6-C8-C9 82°, 2.06